Bonds broken and formed, computed (gas phase, 298.15 K, bond dissociation enthalpies in kJ/mol, ±2 kJ/mol):

COCNC(=O)NCSC + Br -> CBr + COCNC(=O)NCS
Broken: C-S in COCNC(=O)NCSC 312.6, Br-H in Br 364.7
Formed: C-Br in CBr 293.5, S-H in COCNC(=O)NCS 370.5
ΔH = 677.3 - 664.0 = 13.3 kJ/mol